Geometry and vibrations of CO/C=C(/O)CC=O, C5H8O3, calculated (gas phase, Å, at the energy minimum):

Vibrational wavenumbers, cm⁻¹: 49, 77, 140, 169, 186, 231, 281, 372, 437, 478, 553, 577, 713, 773, 839, 858, 972, 1030, 1045, 1166, 1186, 1213, 1251, 1285, 1306, 1341, 1402, 1422, 1447, 1486, 1502, 1516, 1755, 1779, 2953, 3007, 3017, 3082, 3096, 3152, 3167, 3730
Zero-point energy: 3.474 eV
Entropy at 298.15 K (vibrations below 60 cm^-1 counted as 60): 390.6 J/(mol K)
Rotational constants (GHz): 4.070, 1.106, 0.973

16
CO/C=C(/O)CC=O
C -0.646 -0.585 -0.339
C 0.061 2.762 0.418
C -0.839 0.730 -0.236
H 0.810 -0.690 1.218
H 0.413 3.265 1.313
O 1.111 -2.590 -1.278
H -1.485 1.260 -0.926
O -1.354 -1.292 -1.278
O -0.303 1.447 0.799
C 0.225 -1.363 0.592
H -0.799 3.301 0.014
C 1.154 -2.321 -0.098
H 0.855 2.745 -0.331
H -0.723 -1.891 -1.697
H -0.382 -1.969 1.278
H 1.900 -2.810 0.551